## Deprotonation enthalpies of CN(C)C(=O)CCl (calculated, gas phase, 298.15 K, ±0.4 kcal/mol)

ion formed: atom; deprotonation enthalpy (kcal/mol)
CN(C)C(=O)[CH-]Cl: C; 366.5